# Enthalpies of homolysis (calculated, gas phase, 298.15 K, from a machine-learned potential, ±0.4 kcal/mol)

## OCc1ncn[nH]1

bond,radicals formed,enthalpy of homolysis (kcal/mol)
C-H,OCc1n[c]n[nH]1 + [H],118.7
C-C,[CH2]O + [c]1ncn[nH]1,107.8
N-H,OCC1=NC=N[N]1 + [H],107.0
O-H,[O]Cc1ncn[nH]1 + [H],105.7
C-O,[OH] + [CH2]c1ncn[nH]1,83.9
C-H,O[CH]c1ncn[nH]1 + [H],83.4

## N=C(S)CC(N)=O

bond,radicals formed,enthalpy of homolysis (kcal/mol)
N-H,[NH]C(=O)CC(=N)S + [H],114.5
C-N,N=C(S)C[C]=O + [NH2],101.5
N-H,[N]=C(S)CC(N)=O + [H],93.3
C-H,N=C(S)[CH]C(N)=O + [H],90.0
S-H,N=C([S])CC(N)=O + [H],87.3
C-C,N=[C]S + [CH2]C(N)=O,84.1
C-C,[CH2]C(=N)S + N[C]=O,80.7
C-S,N=[C]CC(N)=O + [SH],75.6

## N#CCOCBr

bond,radicals formed,enthalpy of homolysis (kcal/mol)
C-C,[C]#N + [CH2]OCBr,114.4
C-H,N#CCO[CH]Br + [H],98.4
C-H,N#C[CH]OCBr + [H],90.6
C-O,N#CC[O] + [CH2]Br,88.4
C-O,[CH2]C#N + [O]CBr,74.5
C-Br,[CH2]OCC#N + [Br],69.7

## O=C(O)C1NC1CF

bond,radicals formed,enthalpy of homolysis (kcal/mol)
O-H,[O]C(=O)C1NC1CF + [H],111.5
C-O,O=[C]C1NC1CF + [OH],110.9
C-F,[CH2]C1NC1C(=O)O + [F],109.4
C-H,O=C(O)C1N[C]1CF + [H],105.4
C-H,O=C(O)[C]1NC1CF + [H],104.6
C-C,O=[C]O + FCC1[CH]N1,99.6
N-H,O=C(O)C1[N]C1CF + [H],99.1
C-H,O=C(O)C1NC1[CH]F + [H],98.6
C-C,O=C(O)C1[CH]N1 + [CH2]F,97.9

## C1CSCC2NCC2C1

bond,radicals formed,enthalpy of homolysis (kcal/mol)
C-H,C1CSCC2NC[C]2C1 + [H],98.7
C-H,[CH]1CSCC2NCC2C1 + [H],97.4
C-H,[CH]1CCSCC2NCC12 + [H],97.3
C-H,[CH]1NC2CSCCCC12 + [H],94.7
N-H,C1CSCC2[N]CC2C1 + [H],94.7
C-H,[CH]1SCCCC2CNC12 + [H],94.0
C-H,[CH]1CCC2CNC2CS1 + [H],94.0
C-H,C1CSC[C]2NCC2C1 + [H],92.5

## C#CCN=CCS

bond,radicals formed,enthalpy of homolysis (kcal/mol)
C-H,[C]#CCN=CCS + [H],133.5
C-C,[C]#C + [CH2]N=CCS,110.4
C-H,C#CCN=[C]CS + [H],99.0
S-H,C#CCN=CC[S] + [H],87.8
C-C,[CH]=NCC#C + [CH2]S,84.9
C-H,C#CCN=C[CH]S + [H],83.3
C-H,C#C[CH]N=CCS + [H],79.7
C-S,C#CCN=C[CH2] + [SH],64.2
C-N,C#C[CH2] + [N]=CCS,62.5

## FC(Cl)C(F)(F)F

bond,radicals formed,enthalpy of homolysis (kcal/mol)
C-F,F[C](F)C(F)Cl + [F],125.0
C-F,[F] + FC(F)(F)[CH]Cl,108.0
C-H,F[C](Cl)C(F)(F)F + [H],99.7
C-C,F[CH]Cl + F[C](F)F,92.7
C-Cl,F[CH]C(F)(F)F + [Cl],83.2